Bond lengths and angles, computed (isolated molecules, atoms numbered as in the SMILES, hydrogens last)

CCc1cc(C=O)cnc1N(C)C:

bond     length (Å)
C1-C2    1.528
C2-C3    1.509
C3:C4    1.379
C4:C5    1.398
C5-C6    1.467
C6=O7    1.212
C5:C8    1.384
C8:N9    1.333
N9:C10   1.336
C10-N11  1.393
N11-C12  1.454
N11-C13  1.456
C10:C3   1.424

angle       value (degrees)
C1-C2-C3    113.4
C2-C3-C4    119.0
C2-C3-C10   124.0
C4-C3-C10   116.8
C3-C4-C5    120.7
C4-C5-C6    121.9
C4-C5-C8    117.5
C6-C5-C8    120.5
C5-C6-O7    124.3
C5-C8-N9    123.6
C8-N9-C10   118.5
N9-C10-N11  116.4
N9-C10-C3   122.7
N11-C10-C3  120.8

C=C(CO/C=C\B(O)O)B(O)O:

bond     length (Å)
C1=C2    1.338
C2-C3    1.504
C3-O4    1.439
O4-C5    1.371
C5=C6    1.336
C6-B7    1.556
B7-O8    1.362
B7-O9    1.366
C2-B10   1.573
B10-O11  1.360
B10-O12  1.361

angle        value (degrees)
C1-C2-C3     119.5
C1-C2-B10    120.7
C3-C2-B10    119.8
C2-C3-O4     112.4
C3-O4-C5     114.6
O4-C5-C6     121.6
C5-C6-B7     124.8
C6-B7-O8     118.3
C6-B7-O9     123.1
O8-B7-O9     118.6
C2-B10-O11   118.2
C2-B10-O12   122.8
O11-B10-O12  119.0

C#CCC(=O)Nc1cccc([N+](=O)[O-])c1:

bond     length (Å)
C1#C2    1.205
C2-C3    1.458
C3-C4    1.529
C4=O5    1.214
C4-N6    1.362
N6-C7    1.402
C7:C8    1.397
C8:C9    1.391
C9:C10   1.388
C10:C11  1.385
C11-N12  1.470
N12=O13  1.221
N12-O14  1.223
C11:C15  1.382
C15:C7   1.394

angle        value (degrees)
C1-C2-C3     177.5
C2-C3-C4     116.1
C3-C4-O5     119.6
C3-C4-N6     115.1
O5-C4-N6     125.2
C4-N6-C7     128.0
N6-C7-C8     123.5
N6-C7-C15    116.6
C8-C7-C15    119.8
C7-C8-C9     119.5
C8-C9-C10    121.6
C9-C10-C11   117.5
C10-C11-N12  119.1
C10-C11-C15  122.8

O=S(=O)(N[C@]12CCCCC[C@@H]1CCCCC2)c1nnno1:

bond     length (Å)
O1=S2    1.418
S2=O3    1.418
S2-N4    1.589
N4-C5    1.487
C5-C6    1.539
C6-C7    1.530
C7-C8    1.528
C8-C9    1.531
C9-C10   1.527
C10-C11  1.543
C11-C12  1.539
C12-C13  1.530
C13-C14  1.527
C14-C15  1.528
C15-C16  1.528
S2-C17   1.793
C17:N18  1.295
N18:N19  1.379
N19:N20  1.248
N20:O21  1.429
C11-C5   1.549
O21:C17  1.319
C16-C5   1.546

angle       value (degrees)
O1-S2-O3    123.4
O1-S2-N4    107.9
O1-S2-C17   104.3
O3-S2-N4    110.5
O3-S2-C17   104.8
N4-S2-C17   104.0
S2-N4-C5    129.3
N4-C5-C6    110.8
N4-C5-C11   106.0
N4-C5-C16   109.3
C6-C5-C11   111.8
C6-C5-C16   106.0
C11-C5-C16  112.9
C5-C6-C7    120.3

CS(=O)(=O)O/C=C\CCc1ccccc1:

bond     length (Å)
C1-S2    1.755
S2=O3    1.417
S2=O4    1.424
S2-O5    1.598
O5-C6    1.394
C6=C7    1.328
C7-C8    1.494
C8-C9    1.537
C9-C10   1.504
C10:C11  1.396
C11:C12  1.391
C12:C13  1.391
C13:C14  1.391
C14:C15  1.392
C15:C10  1.395

angle        value (degrees)
C1-S2-O3     109.7
C1-S2-O4     109.1
C1-S2-O5     101.3
O3-S2-O4     121.4
O3-S2-O5     104.7
O4-S2-O5     108.7
S2-O5-C6     117.5
O5-C6-C7     120.2
C6-C7-C8     126.0
C7-C8-C9     112.3
C8-C9-C10    113.0
C9-C10-C11   120.3
C9-C10-C15   121.3
C11-C10-C15  118.4